Computed positions (Å) and forces (eV/Å, ±0.009), a distorted molecule. Atoms in the order of the SMILES, hydrogens last

## O=[N+]([O-])CO[N+](=O)[O-]

Energy above the relaxed shape: 1.895 eV

O1: at (0.695, -2.633, 0.796); force (0.430, 6.265, -1.949)
N2: at (0.815, -1.129, 0.317); force (0.716, -4.262, 0.759)
O3: at (1.705, -0.638, -0.345); force (-1.175, -1.276, 1.027)
C4: at (-0.333, -0.247, 0.751); force (-0.054, -0.592, 0.246)
O5: at (-0.122, 1.077, 0.403); force (0.143, -0.145, 0.027)
N6: at (-0.352, 1.327, -1.007); force (-0.080, 0.055, -0.157)
O7: at (-0.803, 0.420, -1.647); force (0.038, 0.003, 0.032)
O8: at (-0.059, 2.437, -1.308); force (0.011, -0.006, 0.028)
H9: at (-1.224, -0.683, 0.316); force (-0.016, -0.015, -0.004)
H10: at (-0.350, -0.278, 1.835); force (-0.013, -0.027, -0.011)

Bond to hydrogen, length, relaxed length, force on H away from its neighbour:
C4–H9 1.083 1.083 0.021
C4–H10 1.085 1.085 -0.010